**Geometry and vibrations, computed (gas phase, Å, at the energy minimum)**

**C=Cc1cccnc1C#N, C8H6N2**

16
C8H6N2
C 2.3492 0.3725 -0.8086
N 3.2060 1.0171 -1.2444
C -0.7392 -1.8815 0.7883
C -1.3415 2.2925 -0.4020
C 0.0242 0.2516 -0.0174
C 1.2501 -0.3854 -0.2577
H -1.5025 -2.5145 1.2160
H -2.2784 1.7770 -0.2429
H 0.7420 2.2370 -0.5301
H -1.9441 -0.1125 0.7713
H -1.3937 3.3442 -0.6379
C 0.5194 -2.4039 0.4945
N 1.5065 -1.6768 -0.0170
H 0.7451 -3.4445 0.6833
C -0.1600 1.6732 -0.3292
C -0.9833 -0.5459 0.5338

Harmonic vibrations (cm^-1): 50, 117, 144, 210, 247, 378, 418, 440, 470, 567, 583, 604, 669, 728, 790, 829, 845, 942, 967, 1005, 1020, 1046, 1086, 1116, 1185, 1252, 1281, 1309, 1343, 1438, 1473, 1492, 1602, 1631, 1680, 2284, 3158, 3179, 3187, 3200, 3216, 3251
Zero-point energy: 75.0 kcal/mol
Entropy at 298.15 K (vibrations below 60 cm^-1 counted as 60): 381.1 J/(mol K)
Rotational constants (GHz): 1.683, 1.511, 0.798

**C=Cc1cccnc1C(C)=O, C9H9NO**

20
C9H9NO
H -2.9566 -0.2913 -1.7878
H -0.5790 -3.2738 0.3138
H -2.7369 2.0795 -1.0510
C -0.1358 -0.5560 -0.1797
H 1.5045 3.0831 0.3063
C 1.8259 2.3430 1.0270
H 2.6609 2.5990 1.6616
C 0.3481 -3.0759 -0.2206
O 1.9621 -1.4639 0.4545
C -1.9796 1.3534 -0.7937
H 1.1225 -3.7767 0.0745
C 1.2491 1.1413 1.1097
C -2.1052 0.0307 -1.2028
C 0.0899 0.7511 0.2904
H 0.1225 -3.1801 -1.2800
N -1.2134 -0.9054 -0.8957
H -0.7739 2.7123 0.3467
C 0.8337 -1.6809 0.0620
H 1.6428 0.4061 1.7943
C -0.8815 1.7045 -0.0294

Harmonic vibrations (cm^-1): 37, 104, 108, 146, 191, 240, 284, 356, 375, 427, 465, 539, 578, 605, 617, 674, 712, 787, 829, 837, 936, 968, 969, 1003, 1009, 1043, 1050, 1085, 1100, 1148, 1203, 1262, 1304, 1319, 1331, 1396, 1439, 1465, 1471, 1474, 1489, 1601, 1628, 1673, 1750, 3060, 3134, 3150, 3169, 3178, 3193, 3211, 3213, 3246
Zero-point energy: 99.5 kcal/mol
Entropy at 298.15 K (vibrations below 60 cm^-1 counted as 60): 411.7 J/(mol K)
Rotational constants (GHz): 1.402, 1.194, 0.656

**C=Cc1cccnc1CC#N, C9H8N2**

19
C9H8N2
C 0.3902 1.1145 -1.1770
C -0.2566 0.0930 -0.3385
H 2.1348 -0.7018 1.9526
C 0.2149 1.2118 -2.4976
H -2.0841 0.0374 -1.4597
H 0.7010 1.9914 -3.0646
H -3.0949 -1.7384 -0.0247
H 1.0418 1.8234 -0.6814
H 2.4655 -0.0830 0.3294
C 0.3872 -0.4531 0.7822
N -0.1506 -1.3944 1.5576
C -2.1035 -1.3591 0.1735
N 1.8404 2.4350 2.0827
C 1.7842 -0.0237 1.1785
H -0.4051 0.5123 -3.0422
H -1.7788 -2.5959 1.9062
C -1.5365 -0.3797 -0.6260
C -1.3728 -1.8355 1.2528
C 1.8228 1.3456 1.6962

Harmonic vibrations (cm^-1): 56, 87, 95, 145, 224, 266, 326, 356, 418, 430, 474, 525, 582, 634, 675, 743, 792, 828, 877, 930, 947, 950, 968, 1002, 1021, 1051, 1090, 1117, 1184, 1213, 1252, 1285, 1314, 1338, 1342, 1443, 1467, 1478, 1494, 1613, 1633, 1678, 2297, 3067, 3134, 3151, 3172, 3183, 3193, 3213, 3247
Zero-point energy: 92.9 kcal/mol
Entropy at 298.15 K (vibrations below 60 cm^-1 counted as 60): 408.5 J/(mol K)
Rotational constants (GHz): 1.475, 1.032, 0.673

**C=Cc1cccnc1NC(C)=O, C9H10N2O**

22
C9H10N2O
C -0.5628 -0.5068 -0.8832
C -1.9516 0.2221 -2.8031
H -1.3854 -0.3880 -3.4938
H 1.0976 2.1080 3.5769
C -1.6392 0.2770 -1.5056
H -0.4018 1.9531 -0.2099
C 0.2531 0.0382 0.1334
H 0.8826 -3.5777 -0.8632
C 1.3987 -1.9182 0.3949
H -2.7753 0.7948 -3.2018
C 1.0890 1.4102 2.7462
N 1.2055 -0.6453 0.7550
H -2.2135 0.9250 -0.8525
H 0.5498 0.5025 3.0050
H 2.1729 -2.4446 0.9372
H -0.9320 -2.2825 -2.0080
O 0.2217 3.3035 1.5854
C 0.4511 2.1107 1.5840
H 2.1018 1.1117 2.4894
N 0.0706 1.3777 0.4688
C -0.3151 -1.8230 -1.2479
C 0.6823 -2.5485 -0.6072

Harmonic vibrations (cm^-1): 36, 70, 92, 113, 188, 193, 232, 279, 330, 388, 424, 459, 546, 551, 569, 593, 652, 664, 684, 776, 805, 822, 833, 946, 957, 968, 991, 1027, 1030, 1051, 1065, 1098, 1113, 1189, 1254, 1299, 1320, 1333, 1349, 1416, 1420, 1462, 1466, 1483, 1497, 1524, 1624, 1641, 1677, 1759, 3071, 3148, 3150, 3154, 3175, 3180, 3191, 3218, 3247, 3607
Zero-point energy: 110.6 kcal/mol
Entropy at 298.15 K (vibrations below 60 cm^-1 counted as 60): 436.5 J/(mol K)
Rotational constants (GHz): 1.382, 0.736, 0.490

**C=Cc1cccnc1OC(C)=O, C9H9NO2**

21
C9H9NO2
O -1.0136 2.1085 0.0300
H -0.2355 -0.7737 -1.9257
C 0.7541 0.1988 0.4004
O 0.8677 1.0779 -0.6680
H 1.8646 0.0211 3.4205
C -0.0955 2.0454 -0.7355
H 0.1937 2.3892 -2.8116
H -2.1319 -2.2545 -2.1607
H -0.5954 3.7225 -1.9313
C 0.1754 2.9620 -1.8865
C 0.0305 -0.9832 0.2187
C 1.3351 -0.2871 2.5297
C 0.0037 -1.8472 1.3118
N 1.3887 0.5563 1.4945
H -2.1561 -2.5662 -0.3423
C -1.6943 -2.0787 -1.1898
H 1.1539 3.4206 -1.7618
C -0.6384 -1.2725 -1.0541
H -0.5109 -2.7946 1.2326
C 0.6550 -1.4954 2.4849
H 0.6491 -2.1493 3.3442

Harmonic vibrations (cm^-1): 26, 56, 80, 92, 98, 168, 215, 291, 335, 373, 438, 521, 528, 546, 588, 609, 663, 684, 756, 802, 822, 874, 935, 939, 963, 997, 1021, 1030, 1048, 1070, 1092, 1119, 1186, 1238, 1273, 1292, 1311, 1329, 1409, 1441, 1475, 1480, 1487, 1497, 1617, 1640, 1681, 1828, 3066, 3141, 3155, 3181, 3184, 3187, 3194, 3215, 3248
Zero-point energy: 102.3 kcal/mol
Entropy at 298.15 K (vibrations below 60 cm^-1 counted as 60): 443.9 J/(mol K)
Rotational constants (GHz): 1.367, 0.825, 0.577

**C=Cc1cccnc1[SiH3], C7H9NSi**

18
C7H9NSi
C -1.7491 2.1656 -0.1878
H -0.8110 -2.2268 -2.5507
H -1.8984 -0.1938 -1.6089
C -0.9702 -0.5638 -1.1954
N 1.3795 -1.5696 -0.0872
C -0.3739 -1.6980 -1.7163
H 2.8614 -0.6025 2.2070
C 0.8035 -0.4619 0.4221
H -0.6702 1.5445 1.4819
H 2.2337 1.6325 1.5272
H -2.0368 2.0115 -1.2187
C -0.9450 1.3160 0.4582
H 0.8468 0.4295 3.0463
Si 1.7385 0.2849 1.8757
H -2.1279 3.0490 0.3033
C -0.3748 0.0890 -0.1142
H 1.2933 -3.0462 -1.5105
C 0.8008 -2.1599 -1.1321

Harmonic vibrations (cm^-1): 71, 82, 116, 176, 219, 259, 393, 412, 429, 475, 584, 651, 655, 674, 686, 786, 824, 830, 934, 936, 961, 964, 968, 1000, 1015, 1045, 1078, 1097, 1160, 1216, 1249, 1293, 1337, 1423, 1467, 1481, 1594, 1622, 1678, 2238, 2246, 2294, 3152, 3158, 3175, 3187, 3208, 3247
Zero-point energy: 85.4 kcal/mol
Entropy at 298.15 K (vibrations below 60 cm^-1 counted as 60): 395.2 J/(mol K)
Rotational constants (GHz): 1.570, 1.514, 0.782